Isomers, calculated (gas phase, 298.15 K, ±1.1 kJ/mol)

C6H11NO2

isomer	enthalpy above the lowest of these (kJ/mol)
C[C@@H]1CC(=O)N(CO)C1	0.0
O=C1C[C@@H](CO)CCN1	7.2
CO[C@@H]1CC(=O)N(C)C1	60.5
CC[C@@H]1CC(=O)N(O)C1	143.0
CON1C[C@@H](C)CC1=O	188.1
CON1CCCCC1=O	188.7

C10H18O3S3

isomer	enthalpy above the lowest of these (kJ/mol)
CS[C@@H]1C[C@@H]1OC[C@H]1CCS[C@@H]1S(C)(=O)=O	0.0
CS[C@@H]1C[C@@H]1OC[C@@H]1CCS[C@H]1S(C)(=O)=O	2.0
CS[C@@H]1C[C@H]1OC[C@@H]1CCS[C@@H]1S(C)(=O)=O	8.4
CS[C@@H]1C[C@@H]1OC[C@@H]1CCS[C@@H]1S(C)(=O)=O	14.9

C11H10O2

isomer	enthalpy above the lowest of these (kJ/mol)
O=Cc1cccc(/C=C/[C@@H]2CO2)c1	0.0
O=Cc1cccc(/C=C\[C@@H]2CO2)c1	9.7